**Conformers of C#CCC(=N)C(N)=O (calculated, gas phase, atoms numbered as in the SMILES, hydrogens last, machine-learned potential, ±0.1 kcal/mol)**

conformer: shape | relative energy (kcal/mol)
- 1: C2-C3-C4-N5 0°; C3-C4-C6-N7 -180°; C4-C6-N7-H13 -180° | 0.00
- 2: C2-C3-C4-N5 99°; C3-C4-C6-N7 171°; C4-C6-N7-H13 176° | 3.69